# Isomers (computed, gas phase, 298.15 K, machine-learned potential, ±0.3 kcal/mol)

## C16H20O2

isomer: ΔH relative to the lowest isomer listed (kcal/mol)
C=C[C@@H](C[C@@H](C=C)OC(C)=O)c1ccc(C)cc1: 0.5
C=C[C@H](C[C@@H](C=C)c1ccc(C)cc1)OC(C)=O: 0.0

## C15H16F3N

N#C[C@H]1CCC[C@@H](Cc2cccc(C(F)(F)F)c2)C1: 0.3
N#C[C@H]1CCC[C@H](Cc2cccc(C(F)(F)F)c2)C1: 0.0